Proton affinities of FC1CN1, computed (gas phase, 298.15 K, from a machine-learned potential, ±1.6 kJ/mol)

{"ion_formed": "FC1C[NH2+]1", "atom": "N", "proton_affinity_kj_per_mol": 861}